**Computed reaction enthalpies from bond strengths (isolated molecules, 298.15 K, bond dissociation enthalpies in kJ/mol, machine-learned potential, ±2 kJ/mol)**

CCc1ccc(C(C)=O)nn1 + Cl → CCl + CC(=O)c1ccc(C)nn1; broken C-C in CCc1ccc(C(C)=O)nn1 332, Cl-H in Cl 431; formed C-Cl in CCl 350, C-H in CC(=O)c1ccc(C)nn1 382; ΔH 763 - 732 = 31 kJ/mol

CCc1ccc(C(C)C)nn1 + O → CO + Cc1ccc(C(C)C)nn1; broken C-C in CCc1ccc(C(C)C)nn1 333, O-H in O 496; formed C-O in CO 384, C-H in Cc1ccc(C(C)C)nn1 384; ΔH 829 - 768 = 61 kJ/mol

CCc1ccc(C)nn1 + ClCl → CCl + CCc1ccc(Cl)nn1; broken C-C in CCc1ccc(C)nn1 425, Cl-Cl in ClCl 242; formed C-Cl in CCl 350, C-Cl in CCc1ccc(Cl)nn1 389; ΔH 667 - 739 = -72 kJ/mol